# Calculated bonds broken and formed (isolated molecules, 298.15 K, bond dissociation enthalpies in kcal/mol, from a machine-learned potential, ±0.6 kcal/mol)

O=[N+]([O-])COC(F)(F)F + hydrogen sulfide (S) → O=[N+]([O-])CS + OC(F)(F)F
Broken: C-O in O=[N+]([O-])COC(F)(F)F 93.4, S-H in hydrogen sulfide (S) 90.9
Formed: C-S in O=[N+]([O-])CS 72.1, O-H in OC(F)(F)F 119.5
ΔH = 184.3 - 191.6 = -7.3 kcal/mol

CC(=O)Oc1nc2ccc(C(N)=O)cc2[nH]1 + hydrogen chloride (Cl) → CC(=O)Oc1nc2c(Cl)cc(C(N)=O)cc2[nH]1 + hydrogen ([H][H])
Broken: C-H in CC(=O)Oc1nc2ccc(C(N)=O)cc2[nH]1 114.9, Cl-H in hydrogen chloride (Cl) 103.0
Formed: C-Cl in CC(=O)Oc1nc2c(Cl)cc(C(N)=O)cc2[nH]1 97.6, H-H in hydrogen ([H][H]) 104.1
ΔH = 217.9 - 201.7 = 16.2 kcal/mol